# Proton affinities, calculated (gas phase, 298.15 K, machine-learned potential, ±0.4 kcal/mol)

## Oc1cc(Cl)on1

ion formed	atom	proton affinity (kcal/mol)
Oc1cc(Cl)o[nH+]1	N	200.5
[OH2+]c1cc(Cl)on1	O	157.6

## Oc1cc(F)no1

ion formed	atom	proton affinity (kcal/mol)
Oc1cc(F)[nH+]o1	N	197.6
[OH2+]c1cc(F)no1	O	148.4

## Oc1cc(S)no1

ion formed	atom	proton affinity (kcal/mol)
Oc1cc([SH2+])no1	S	176.3
[OH2+]c1cc(S)no1	O	154.7

## Oc1cc(S)on1

ion formed	atom	proton affinity (kcal/mol)
Oc1cc(S)o[nH+]1	N	206.1
Oc1cc([SH2+])on1	S	171.9
[OH2+]c1cc(S)on1	O	162.0

## Sc1cc(Br)no1

ion formed	atom	proton affinity (kcal/mol)
Sc1cc(Br)[nH+]o1	N	202.6
[SH2+]c1cc(Br)no1	S	168.8

## Sc1cc(Br)on1

ion formed	atom	proton affinity (kcal/mol)
Sc1cc(Br)o[nH+]1	N	201.8
[SH2+]c1cc(Br)on1	S	172.7

## Sc1cc(Cl)no1

ion formed	atom	proton affinity (kcal/mol)
Sc1cc(Cl)[nH+]o1	N	201.3
[SH2+]c1cc(Cl)no1	S	168.0

## BrC1CCCCCO1

ion formed	atom	proton affinity (kcal/mol)
BrC1CCCCC[OH+]1	O	190.2

## BrC1CCCN1

ion formed	atom	proton affinity (kcal/mol)
BrC1CCC[NH2+]1	N	212.9

## BrC1CNCS1

ion formed	atom	proton affinity (kcal/mol)
BrC1C[NH2+]CS1	N	209.8
BrC1CNC[SH+]1	S	193.8

## BrC1NCCCS1

ion formed	atom	proton affinity (kcal/mol)
BrC1[NH2+]CCCS1	N	212.2
BrC1NCCC[SH+]1	S	197.2

## BrCc1ccccn1

ion formed	atom	proton affinity (kcal/mol)
BrCc1cccc[nH+]1	N	223.0